Calculated electron affinities of radicals (isolated molecules, 298.15 K, ±1.9 kJ/mol)

radical	anion	electron affinity (kJ/mol)
[CH2]S(=O)(=O)c1ccc2cc(Cl)oc2c1	[CH2-]S(=O)(=O)c1ccc2cc(Cl)oc2c1	241
[NH]Cc1cc(S)[nH]n1	[NH-]Cc1cc(S)[nH]n1	94
NCc1cc([S])[nH]n1	NCc1cc([S-])[nH]n1	248
NCC1=N[N]C(S)=C1	NCc1cc(S)[n-]n1	278